# Computed geometry (gas phase, Å, at the energy minimum)

25
C12H10N2O
C 2.4985 -2.9858 -1.8544
C -0.2370 0.3472 -1.4855
H -2.4210 -0.5390 3.5638
H -0.7969 1.0593 4.5287
C -1.4845 0.8130 -0.8078
H -2.2999 0.1307 -1.0490
C -1.3080 0.8833 0.6902
C -0.2101 1.8451 2.6169
H 2.6829 -1.8253 -3.5821
H -1.7401 1.7922 -1.2117
H 0.4998 2.5463 3.0326
C -2.0333 0.0517 1.5379
C -0.3920 1.7799 1.2421
C 0.4332 -0.9027 -1.3353
H 0.1803 2.4247 0.5869
H 0.1626 -1.7397 -0.7175
C 2.6397 -1.6840 -2.5021
C 1.5036 -0.7831 -2.1504
C -1.8511 0.1129 2.9170
O 1.5130 0.4173 -2.7508
C -0.9396 1.0097 3.4588
N 0.3930 1.1361 -2.3168
H 3.5841 -1.2336 -2.1952
N 2.3696 -4.0097 -1.3356
H -2.7469 -0.6465 1.1194
SMILES: N#CCc1cc(Cc2ccccc2)no1

13
C4H3BN2O3
O 2.4614 -0.8183 0.6228
C -0.2558 0.7437 0.6800
H 0.8922 -2.1111 -1.8210
N -1.8888 0.3214 -0.8410
N -3.1895 2.7996 1.1786
C 0.1737 -0.2324 -0.1614
H 3.2370 -1.3688 0.4956
B 1.4887 -1.0736 -0.2800
H 0.2666 1.1781 1.5117
O -0.8027 -0.4853 -1.0713
C -2.4762 2.0116 0.7228
O 1.6493 -2.0151 -1.2403
C -1.5559 1.0500 0.2034
SMILES: N#Cc1cc(B(O)O)on1

10
C5HN3O
N -1.2511 1.0334 -0.2361
N -0.0769 0.9484 -3.4852
C 0.3407 -0.8546 2.3007
C -0.0076 -0.2632 1.0568
H 1.3833 -0.9486 -0.4939
N 0.6431 -1.3475 3.3028
C -0.1986 0.7559 -2.3515
C -0.2983 0.4780 -0.9544
O -1.0711 0.5666 1.0408
C 0.5365 -0.3683 -0.1800
SMILES: N#Cc1cc(C#N)on1

12
C5H2N2O3
O -1.8995 -1.8008 0.4511
C -0.0889 -0.4738 -0.2523
C 0.7930 1.4268 0.2866
H -0.9823 0.7639 1.3951
H -1.2367 -3.2768 -1.1827
O 1.5060 0.8789 -0.7236
C -0.9678 -1.6669 -0.2969
O -0.6101 -2.5434 -1.2361
C -0.2365 0.6200 0.6366
C 1.2261 2.6867 0.7799
N 1.5598 3.7122 1.1994
N 0.9369 -0.3268 -1.0572
SMILES: N#Cc1cc(C(=O)O)no1

13
C5H3N3O2
C 1.0047 -2.2484 -2.1359
N -0.6096 -0.5446 -1.7751
N -1.1870 1.9474 1.3959
C 0.8402 -0.7967 -0.0380
N 1.5045 -3.0868 -2.7561
H -1.3143 2.5676 2.1742
C -0.0414 0.1898 0.2468
C 0.4287 -1.2204 -1.3277
H 1.6459 -1.1597 0.5710
H -1.7847 2.0172 0.5941
O 0.5955 0.9268 2.3764
O -0.9077 0.3520 -0.7737
C -0.1746 1.0560 1.4482
SMILES: N#Cc1cc(C(N)=O)on1

16
C7H6N2O
N 0.7153 -4.3605 -1.7852
C 0.4076 -0.9264 -0.7160
C 0.3258 -0.2270 0.4454
C -0.1308 2.1613 -0.3396
H 0.7242 1.5345 1.6123
H -1.5455 2.5160 1.3380
C 0.1431 1.1880 0.7704
N 0.5189 -2.3752 1.0331
O 0.3906 -1.0795 1.4896
H -0.1779 1.7711 -1.3446
H -2.0090 1.1375 0.2352
C 0.5212 -2.2701 -0.2772
H 0.4052 -0.5601 -1.7249
C 0.6340 -3.4429 -1.0858
C -1.2340 1.7925 0.6017
H 0.3112 3.1408 -0.2524
SMILES: N#Cc1cc(C2CC2)on1